**Proton affinity by substituent (calculated, gas phase, 298.15 K, from a machine-learned potential, ±0.6 kcal/mol)**

substituent: molecule | product | proton affinity (kcal/mol)
cyano: N#Cc1cnc(Cc2ccccc2)cn1 | N#Cc1cnc(Cc2ccccc2)c[nH+]1 | 204.5
nitro: O=[N+]([O-])c1cnc(Cc2ccccc2)cn1 | O=[N+]([O-])c1cnc(Cc2ccccc2)c[nH+]1 | 204.7
fluoro: Fc1cnc(Cc2ccccc2)cn1 | Fc1cnc(Cc2ccccc2)c[nH+]1 | 206.5
trifluoromethyl: FC(F)(F)c1cnc(Cc2ccccc2)cn1 | FC(F)(F)c1cnc(Cc2ccccc2)c[nH+]1 | 207.7
chloro: Clc1cnc(Cc2ccccc2)cn1 | Clc1cnc(Cc2ccccc2)c[nH+]1 | 211.3
methylsulfonyl: CS(=O)(=O)c1cnc(Cc2ccccc2)cn1 | CS(=O)(=O)c1cnc(Cc2ccccc2)c[nH+]1 | 211.5
bromo: Brc1cnc(Cc2ccccc2)cn1 | Brc1cnc(Cc2ccccc2)c[nH+]1 | 212.3
hydroxy: Oc1cnc(Cc2ccccc2)cn1 | Oc1cnc(Cc2ccccc2)c[nH+]1 | 213.7
formyl: O=Cc1cnc(Cc2ccccc2)cn1 | O=Cc1cnc(Cc2ccccc2)c[nH+]1 | 213.9
carboxy: O=C(O)c1cnc(Cc2ccccc2)cn1 | O=C(O)c1cnc(Cc2ccccc2)c[nH+]1 | 215.0
mercapto: Sc1cnc(Cc2ccccc2)cn1 | Sc1cnc(Cc2ccccc2)c[nH+]1 | 215.9
carbamoyl: NC(=O)c1cnc(Cc2ccccc2)cn1 | NC(=O)c1cnc(Cc2ccccc2)c[nH+]1 | 216.5
H: c1ccc(Cc2cnccn2)cc1 | c1ccc(Cc2c[nH+]ccn2)cc1 | 217.2
ethynyl: C#Cc1cnc(Cc2ccccc2)cn1 | C#Cc1cnc(Cc2ccccc2)c[nH+]1 | 218.1
methoxy: COc1cnc(Cc2ccccc2)cn1 | COc1cnc(Cc2ccccc2)c[nH+]1 | 218.1
acetyl: CC(=O)c1cnc(Cc2ccccc2)cn1 | CC(=O)c1cnc(Cc2ccccc2)c[nH+]1 | 218.2
methylthio: CSc1cnc(Cc2ccccc2)cn1 | CSc1cnc(Cc2ccccc2)c[nH+]1 | 219.5
acetoxy: CC(=O)Oc1cnc(Cc2ccccc2)cn1 | CC(=O)Oc1cnc(Cc2ccccc2)c[nH+]1 | 220.5
vinyl: C=Cc1cnc(Cc2ccccc2)cn1 | C=Cc1cnc(Cc2ccccc2)c[nH+]1 | 220.5
methoxycarbonyl: COC(=O)c1cnc(Cc2ccccc2)cn1 | COC(=O)c1cnc(Cc2ccccc2)c[nH+]1 | 221.0
methyl: Cc1cnc(Cc2ccccc2)cn1 | Cc1cnc(Cc2ccccc2)c[nH+]1 | 221.1
amino: Nc1cnc(Cc2ccccc2)cn1 | Nc1cnc(Cc2ccccc2)c[nH+]1 | 221.8
ethyl: CCc1cnc(Cc2ccccc2)cn1 | CCc1cnc(Cc2ccccc2)c[nH+]1 | 222.2
cyclopropyl: c1ccc(Cc2cnc(C3CC3)cn2)cc1 | c1ccc(Cc2c[nH+]c(C3CC3)cn2)cc1 | 222.6
isopropyl: CC(C)c1cnc(Cc2ccccc2)cn1 | CC(C)c1cnc(Cc2ccccc2)c[nH+]1 | 223.3
hydroxymethyl: OCc1cnc(Cc2ccccc2)cn1 | OCc1cnc(Cc2ccccc2)c[nH+]1 | 223.4
tert-butyl: CC(C)(C)c1cnc(Cc2ccccc2)cn1 | CC(C)(C)c1cnc(Cc2ccccc2)c[nH+]1 | 224.7
acetamido: CC(=O)Nc1cnc(Cc2ccccc2)cn1 | CC(=O)Nc1cnc(Cc2ccccc2)c[nH+]1 | 225.5
dimethylamino: CN(C)c1cnc(Cc2ccccc2)cn1 | CN(C)c1cnc(Cc2ccccc2)c[nH+]1 | 228.3
aminomethyl: NCc1cnc(Cc2ccccc2)cn1 | NCc1cnc(Cc2ccccc2)c[nH+]1 | 229.0